Electron affinities of radicals (computed, isolated molecules, 298.15 K, machine-learned potential, ±0.5 kcal/mol):

| radical | anion | electron affinity (kcal/mol) |
| --- | --- | --- |
| N#Cn1nnc([O])n1 | N#Cn1nnc([O-])n1 | 89.3 |